# Conformers, computed (isolated molecules, atoms numbered as in the SMILES, hydrogens last, ±0.004 eV)

## CC(C)(C)c1ccncc1C1CC1

| conformer | shape | energy above the lowest (eV) |
| --- | --- | --- |
| 1 | C1-C2-C5-C6 8°; C9-C10-C11-C12 -14° | 0.000 |
| 2 | C1-C2-C5-C6 17°; C9-C10-C11-C12 103° | 0.005 |

## CC(=O)Nc1ccc(C#N)nc1

| conformer | shape | energy above the lowest (eV) |
| --- | --- | --- |
| 1 | C1-C2-N4-C5 -178°; C2-N4-C5-C6 -2° | 0.000 |
| 2 | C1-C2-N4-C5 180°; C2-N4-C5-C6 -179° | 0.064 |
| 3 | C1-C2-N4-C5 1°; C2-N4-C5-C6 -1° | 0.205 |
| 4 | C1-C2-N4-C5 0°; C2-N4-C5-C6 180° | 0.225 |

19
CC(=O)Nc1ccc(C#N)nc1 conformer 1, 0.000 eV
C 2.249 0.259 -2.813
C 0.967 0.016 -2.057
O -0.049 -0.370 -2.593
N 1.065 0.246 -0.702
C 0.078 0.074 0.269
C -1.226 -0.338 0.007
C -2.096 -0.456 1.082
C -1.642 -0.163 2.363
C -2.536 -0.278 3.486
N -3.286 -0.380 4.362
N -0.389 0.233 2.627
C 0.434 0.343 1.598
H 2.844 1.060 -2.379
H 2.841 -0.656 -2.806
H 2.002 0.501 -3.841
H 1.955 0.570 -0.366
H -1.539 -0.554 -0.999
H -3.118 -0.770 0.932
H 1.445 0.664 1.829

19
CC(=O)Nc1ccc(C#N)nc1 conformer 2, 0.064 eV
C 1.329 -2.451 2.323
C 1.360 -1.272 1.383
O 2.377 -0.653 1.157
N 0.145 -0.967 0.809
C -0.151 0.059 -0.092
C -1.469 0.178 -0.531
C -1.799 1.181 -1.422
C -0.787 2.038 -1.846
C -1.096 3.097 -2.774
N -1.394 3.931 -3.520
N 0.480 1.940 -1.439
C 0.796 0.972 -0.581
H 1.688 -2.120 3.295
H 2.022 -3.202 1.951
H 0.343 -2.895 2.437
H -0.631 -1.547 1.075
H -2.227 -0.508 -0.176
H -2.809 1.305 -1.783
H 1.823 0.911 -0.266

19
CC(=O)Nc1ccc(C#N)nc1 conformer 3, 0.205 eV
C 2.540 -1.253 0.525
C 2.603 -0.041 -0.359
O 3.650 0.376 -0.808
N 1.439 0.637 -0.683
C 0.094 0.480 -0.365
C -0.469 -0.516 0.429
C -1.842 -0.507 0.632
C -2.612 0.487 0.043
C -4.037 0.510 0.248
N -5.178 0.490 0.439
N -2.090 1.453 -0.725
C -0.783 1.436 -0.912
H 2.128 -1.002 1.501
H 1.926 -2.031 0.075
H 3.554 -1.618 0.644
H 1.648 1.426 -1.278
H 0.121 -1.289 0.887
H -2.312 -1.264 1.242
H -0.381 2.227 -1.536

19
CC(=O)Nc1ccc(C#N)nc1 conformer 4, 0.225 eV
C -2.065 1.540 -1.478
C -0.801 2.259 -1.110
O -0.612 3.422 -1.399
N 0.201 1.596 -0.417
C 0.368 0.305 0.079
C 1.572 0.032 0.737
C 1.803 -1.228 1.251
C 0.813 -2.195 1.095
C 1.018 -3.522 1.617
N 1.227 -4.574 2.053
N -0.342 -1.960 0.472
C -0.557 -0.743 -0.021
H -2.583 1.181 -0.590
H -2.696 2.248 -2.002
H -1.856 0.691 -2.126
H 0.977 2.219 -0.251
H 2.319 0.807 0.838
H 2.723 -1.464 1.763
H -1.506 -0.615 -0.511

## C1CN[C@@H]2CO[C@@H]3NCCC[C@@H]3[C@H]2C1

| conformer | shape | energy above the lowest (eV) |
| --- | --- | --- |
| 1 | differs in other angles | 0.000 |
| 2 | differs in other angles | 0.088 |
| 3 | differs in other angles | 0.266 |
| 4 | differs in other angles | 0.282 |

## C1CN[C@@H]2CO[C@@H]3NCCC[C@H]3[C@@H]2C1

| conformer | shape | energy above the lowest (eV) |
| --- | --- | --- |
| 1 | C5 on C4 equatorial; C12 on C13 axial; N3 on C4 axial; N8 on C7 equatorial; C11 on C12 equatorial; C14 on C13 equatorial; O6 on C7 equatorial; C13 on C12 equatorial | 0.000 |
| 2 | differs in other angles | 0.296 |

## C1CN[C@@H]2CO[C@@H]3NCCC[C@H]3[C@H]2C1

| conformer | shape | energy above the lowest (eV) |
| --- | --- | --- |
| 1 | differs in other angles | 0.000 |
| 2 | differs in other angles | 0.165 |
| 3 | differs in other angles | 0.165 |

## C1CN[C@@H]2OC[C@H]3NCCC[C@@H]3[C@H]2C1

| conformer | shape | energy above the lowest (eV) |
| --- | --- | --- |
| 1 | differs in other angles | 0.000 |
| 2 | differs in other angles | 0.041 |
| 3 | differs in other angles | 0.043 |
| 4 | differs in other angles | 0.268 |